Calculated conformers (gas phase, atoms numbered as in the SMILES, hydrogens last, ±0.1 kcal/mol)

C#CC[C@H]1NC(=O)[C@H]1[Si](C)(C)C

{"conformer": "1", "shape": "C2-C3-C4-N5 66°; C6-C8-Si9-C10 38°", "delta_e_kcal_per_mol": 0.00}
{"conformer": "2", "shape": "C2-C3-C4-N5 177°; C6-C8-Si9-C10 -76°", "delta_e_kcal_per_mol": 0.61}
{"conformer": "3", "shape": "C2-C3-C4-N5 -176°; C6-C8-Si9-C10 -53°", "delta_e_kcal_per_mol": 0.84}

C#CC[C@H]1NC(=O)[C@@H]1[Si](C)(C)C

{"conformer": "1", "shape": "C2-C3-C4-N5 -172°; C6-C8-Si9-C10 -48°", "delta_e_kcal_per_mol": 0.00}
{"conformer": "2", "shape": "C2-C3-C4-N5 67°; C6-C8-Si9-C10 -46°", "delta_e_kcal_per_mol": 0.09}
{"conformer": "3", "shape": "C2-C3-C4-N5 -53°; C6-C8-Si9-C10 73°", "delta_e_kcal_per_mol": 0.98}

C=C(C)[C@H]1C(=O)N[C@H]1C

{"conformer": "1", "shape": "C1-C2-C4-C5 0°", "delta_e_kcal_per_mol": 0.00}
{"conformer": "2", "shape": "C1-C2-C4-C5 161°", "delta_e_kcal_per_mol": 0.84}

C=C(C)[C@H]1C(=O)N[C@H]1CC

{"conformer": "1", "shape": "C1-C2-C4-C5 -2°; N7-C8-C9-C10 -64°", "delta_e_kcal_per_mol": 0.00}
{"conformer": "2", "shape": "C1-C2-C4-C5 161°; N7-C8-C9-C10 -69°", "delta_e_kcal_per_mol": 0.70}
{"conformer": "3", "shape": "C1-C2-C4-C5 -18°; N7-C8-C9-C10 -179°", "delta_e_kcal_per_mol": 1.05}
{"conformer": "4", "shape": "C1-C2-C4-C5 12°; N7-C8-C9-C10 50°", "delta_e_kcal_per_mol": 2.25}

C=C(C)[C@H]1C(=O)N[C@@H]1CO

{"conformer": "1", "shape": "C1-C2-C4-C5 10°; N7-C8-C9-O10 -52°; C8-C9-O10-H21 51°", "delta_e_kcal_per_mol": 0.00}
{"conformer": "2", "shape": "C1-C2-C4-C5 138°; N7-C8-C9-O10 68°; C8-C9-O10-H21 -177°", "delta_e_kcal_per_mol": 0.33}
{"conformer": "3", "shape": "C1-C2-C4-C5 140°; N7-C8-C9-O10 66°; C8-C9-O10-H21 -76°", "delta_e_kcal_per_mol": 0.85}
{"conformer": "4", "shape": "C1-C2-C4-C5 7°; N7-C8-C9-O10 -174°; C8-C9-O10-H21 180°", "delta_e_kcal_per_mol": 1.03}
{"conformer": "5", "shape": "C1-C2-C4-C5 136°; N7-C8-C9-O10 -176°; C8-C9-O10-H21 59°", "delta_e_kcal_per_mol": 1.30}

C=C(C)[C@H]1C(=O)N[C@H]1COC

{"conformer": "1", "shape": "C1-C2-C4-C5 1°; N7-C8-C9-O10 -64°; C8-C9-O10-C11 178°", "delta_e_kcal_per_mol": 0.00}
{"conformer": "2", "shape": "C1-C2-C4-C5 -6°; N7-C8-C9-O10 -177°; C8-C9-O10-C11 -176°", "delta_e_kcal_per_mol": 0.27}
{"conformer": "3", "shape": "C1-C2-C4-C5 -8°; N7-C8-C9-O10 -179°; C8-C9-O10-C11 -175°", "delta_e_kcal_per_mol": 0.28}
{"conformer": "4", "shape": "C1-C2-C4-C5 164°; N7-C8-C9-O10 -71°; C8-C9-O10-C11 180°", "delta_e_kcal_per_mol": 0.84}